**Deprotonation enthalpies of C#CCCOCOCCCO, computed (gas phase, 298.15 K, from a machine-learned potential, ±0.5 kcal/mol)**

| ion formed | atom | deprotonation enthalpy (kcal/mol) |
| --- | --- | --- |
| C#CCCOCOCCC[O-] | O | 365.0 |
| [C-]#CCCOCOCCCO | C | 373.1 |